Isomers, calculated (gas phase, 298.15 K)

C6H7ClO (±0.4 kcal/mol):

isomer: relative enthalpy (kcal/mol)
C=C/C=C/[C@@H](Cl)C=O: 0.0
C=CCC(=C=O)CCl: 2.5
O=C=C(CCl)C1CC1: 8.3
C#C[C@@H](Cl)CCC=O: 14.8

C7H10F3NO3 (±0.6 kcal/mol):

CC(=O)OCN(C)C(=O)CC(F)(F)F: 0.0
COC(=O)N1CCO[C@@H](C(F)(F)F)C1: 13.0

C11H10O3 (±0.6 kcal/mol):

COc1ccc(C#CCC(=O)O)cc1: 0.0
CC(=O)OCC#COc1ccccc1: 18.8

C16H14FN (±0.3 kcal/mol):

Fc1ccc(/C(=C\c2ccncc2)C2CC2)cc1: 0.0
Fc1ccc(/C(=C/c2ccncc2)C2CC2)cc1: 0.8

C9H14BNO2S2 (±0.2 kcal/mol):

C#C[C@@H]1SC[C@@H]2CNC[C@@H](B(O)O)[C@H]2S1: 0.0
C#C[C@@H]1SC[C@H]2CNC[C@@H](B(O)O)[C@@H]2S1: 0.7
C#C[C@@H]1SC[C@H]2CNC[C@@H](B(O)O)[C@H]2S1: 4.6
C#C[C@@H]1SC[C@@H]2CNC[C@H](B(O)O)[C@@H]2S1: 6.4

C9H11NOS2 (±0.6 kcal/mol):

CS[C@@H](S)NC(=O)c1ccccc1: 0.0
c1cc(CSSC[C@@H]2CO2)ccn1: 36.0

C5H9NS (±0.17 kcal/mol):

C/N=C/C=C/SC: 0.0
C/N=C/C=C\SC: 0.5
C/N=C\C=C\SC: 3.2
C/N=C\C=C/SC: 4.2

C10H13FN2 (±0.2 kcal/mol):

C/N=C(/CF)Cc1ccc(N)cc1: 0.0
C/N=C(\CF)Cc1ccc(N)cc1: 0.7